**Calculated conformers (gas phase, atoms numbered as in the SMILES, hydrogens last, ±0.1 kcal/mol)**

C[C@@H]1O[C@@](C)([C@](C)(CCNN)CC(F)(F)F)CS1:

{"conformer": "1", "shape": "O3-C4-C6-C7 50°; C4-C6-C8-C9 60°; C6-C8-C9-N10 173°; C8-C9-N10-N11 174°; C9-N10-N11-H34 87°", "energy_above_the_lowest_kcal_per_mol": 0.00}
{"conformer": "2", "shape": "O3-C4-C6-C7 -174°; C4-C6-C8-C9 -54°; C6-C8-C9-N10 -168°; C8-C9-N10-N11 -172°; C9-N10-N11-H34 -86°", "energy_above_the_lowest_kcal_per_mol": 0.87}
{"conformer": "3", "shape": "O3-C4-C6-C7 -175°; C4-C6-C8-C9 -60°; C6-C8-C9-N10 101°; C8-C9-N10-N11 174°; C9-N10-N11-H34 -31°", "energy_above_the_lowest_kcal_per_mol": 0.90}
{"conformer": "4", "shape": "O3-C4-C6-C7 45°; C4-C6-C8-C9 162°; C6-C8-C9-N10 68°; C8-C9-N10-N11 77°; C9-N10-N11-H34 31°", "energy_above_the_lowest_kcal_per_mol": 1.29}
{"conformer": "5", "shape": "O3-C4-C6-C7 170°; C4-C6-C8-C9 -174°; C6-C8-C9-N10 -175°; C8-C9-N10-N11 -75°; C9-N10-N11-H34 -29°", "energy_above_the_lowest_kcal_per_mol": 1.73}

C[C@@H]1O[C@](C)([C@](C)(CCNN)CC(F)(F)F)CS1:

{"conformer": "1", "shape": "O3-C4-C6-C7 77°; C4-C6-C8-C9 -51°; C6-C8-C9-N10 -65°; C8-C9-N10-N11 -73°; C9-N10-N11-H34 85°", "energy_above_the_lowest_kcal_per_mol": 0.00}
{"conformer": "2", "shape": "O3-C4-C6-C7 -43°; C4-C6-C8-C9 -55°; C6-C8-C9-N10 -61°; C8-C9-N10-N11 -176°; C9-N10-N11-H34 -160°", "energy_above_the_lowest_kcal_per_mol": 1.59}
{"conformer": "3", "shape": "O3-C4-C6-C7 53°; C4-C6-C8-C9 161°; C6-C8-C9-N10 66°; C8-C9-N10-N11 176°; C9-N10-N11-H34 -81°", "energy_above_the_lowest_kcal_per_mol": 2.86}
{"conformer": "4", "shape": "O3-C4-C6-C7 -163°; C4-C6-C8-C9 -73°; C6-C8-C9-N10 76°; C8-C9-N10-N11 -178°; C9-N10-N11-H34 -64°; hydrogen bond N10-H···O3 2.02 Å", "energy_above_the_lowest_kcal_per_mol": 3.24}
{"conformer": "5", "shape": "O3-C4-C6-C7 180°; C4-C6-C8-C9 -170°; C6-C8-C9-N10 -169°; C8-C9-N10-N11 78°; C9-N10-N11-H34 -89°", "energy_above_the_lowest_kcal_per_mol": 3.65}